Calculated isomers (isolated molecules, 298.15 K)

**C12H13NO5 (±0.3 kcal/mol)**

| isomer | enthalpy above the lowest of these (kcal/mol) |
| --- | --- |
| COC/C(O)=C\C(=O)Cc1ccc([N+](=O)[O-])cc1 | 5.7 |
| COC/C(O)=C/C(=O)Cc1ccc([N+](=O)[O-])cc1 | 0.0 |

**C8H14O3S (±0.2 kcal/mol)**

| isomer | enthalpy above the lowest of these (kcal/mol) |
| --- | --- |
| OC[C@H]1C[C@H]2CCCO[C@]2(S)O1 | 7.3 |
| OC[C@H]1C[C@@H]2CCCO[C@@]2(S)O1 | 6.3 |
| OC[C@H]1C[C@@H]2CCCO[C@]2(S)O1 | 1.1 |
| OC[C@H]1C[C@H]2CCCO[C@@]2(S)O1 | 0.0 |

**C15H22N4O4S (±0.3 kcal/mol)**

| isomer | enthalpy above the lowest of these (kcal/mol) |
| --- | --- |
| O=S(=O)(c1ccnnc1)[C@]12CC[C@H]1CNC[C@H](CCO)[C@@H]2/C=N/O | 3.9 |
| O=S(=O)(c1ccnnc1)[C@]12CC[C@H]1CNC[C@@H](CCO)[C@@H]2/C=N/O | 2.5 |
| O=S(=O)(c1ccnnc1)[C@]12CC[C@H]1CNC[C@@H](CCO)[C@H]2/C=N/O | 2.4 |
| O=S(=O)(c1ccnnc1)[C@]12CC[C@H]1CNC[C@@H](CCO)[C@H]2/C=N\O | 0.0 |

**C9H11F3 (±0.2 kcal/mol)**

| isomer | enthalpy above the lowest of these (kcal/mol) |
| --- | --- |
| C=CC[C@H]1C[C@H]1/C=C\C(F)(F)F | 1.8 |
| C=CC[C@H]1C[C@@H]1/C=C\C(F)(F)F | 0.8 |
| C=CC[C@H]1C[C@@H]1/C=C/C(F)(F)F | 0.5 |
| C=CC[C@H]1C[C@H]1/C=C/C(F)(F)F | 0.0 |

**C10H15NO3 (±0.6 kcal/mol)**

| isomer | enthalpy above the lowest of these (kcal/mol) |
| --- | --- |
| C#C[C@H]1NC[C@H](C(=O)OC)CC[C@@H]1O | 52.7 |
| CO[C@H]1CCc2c(noc2CCO)C1 | 47.6 |
| CC(=O)ON1CC[C@H](C2CC2)CC1=O | 42.9 |
| CC(=O)N(C(C)=O)[C@]1(C)O[C@@H]2CC[C@@H]21 | 33.3 |
| CCOc1cccc(OCOCN)c1 | 29.3 |
| CC(=O)Oc1oc(CN)cc1C(C)C | 16.5 |
| CC(=O)Oc1cc(C(C)C)oc1CN | 15.5 |
| COC(=O)N1CC[C@H](C2CC2)CC1=O | 13.7 |
| CC(C)(C)c1oc(C(=O)O)cc1CN | 6.1 |
| CC(=O)NC(=O)CCC(=O)C1CCC1 | 5.4 |
| CCO[C@H]1CC[C@@H](C(=O)O)[C@H](C#N)C1 | 1.4 |
| O=C[C@H]1CCN[C@@H]2[C@H]1CC[C@H]2C(=O)O | 0.0 |

**C12H19F3N2O6S (±0.3 kcal/mol)**

| isomer | enthalpy above the lowest of these (kcal/mol) |
| --- | --- |
| C[C@H]1CC[C@](CO)(C(=O)O[C@@H](C(N)=O)C(F)(F)F)[C@@H](S(N)(=O)=O)C1 | 5.3 |
| C[C@H]1CC[C@](CO)(C(=O)O[C@H](C(N)=O)C(F)(F)F)[C@H](S(N)(=O)=O)C1 | 3.2 |
| C[C@H]1CC[C@](CO)(C(=O)O[C@H](C(N)=O)C(F)(F)F)[C@@H](S(N)(=O)=O)C1 | 1.2 |
| C[C@H]1CC[C@@](CO)(C(=O)O[C@H](C(N)=O)C(F)(F)F)[C@H](S(N)(=O)=O)C1 | 0.0 |

**C13H20N2 (±0.2 kcal/mol)**

| isomer | enthalpy above the lowest of these (kcal/mol) |
| --- | --- |
| c1nc2c([nH]1)[C@H]1CCCCC[C@H]1CCC2 | 1.6 |
| c1nc2c([nH]1)[C@H]1CCCCC[C@@H]1CCC2 | 0.0 |

**C5H12N2O2 (±0.19 kcal/mol)**

| isomer | enthalpy above the lowest of these (kcal/mol) |
| --- | --- |
| COC/C(=N/CN)OC | 2.8 |
| COC/C(=N\CN)OC | 0.0 |